# Geometry, calculated (gas phase, Å, at the energy minimum)

44
C19H21NO3
C 0.77 1.98 0.14
C -0.62 -0.11 -0.31
O 4.19 -2.80 3.79
C -2.64 -1.29 -1.19
C -0.15 2.78 -0.78
H -4.68 -3.51 -3.65
H -0.02 -0.44 -1.15
H -2.93 4.36 -0.65
H -1.16 3.80 0.81
C -2.88 -2.36 -3.35
H 1.03 2.62 0.99
C 4.48 -1.17 2.32
H 0.39 3.66 -1.15
H -0.42 2.18 -1.66
C 1.99 -1.57 2.74
C 0.08 0.73 0.73
C 3.13 1.05 0.37
H -2.50 -2.56 -4.34
C -4.61 -2.62 -1.70
H -2.06 2.41 0.15
N 5.09 -2.01 3.06
C 1.15 -0.06 1.41
H 1.91 -2.37 3.45
H 3.94 0.59 -0.20
H -4.27 -1.62 0.17
H 4.78 -3.37 4.29
H 2.47 2.50 -1.08
C -3.88 -1.83 -0.82
C 2.07 1.62 -0.58
C -1.42 3.26 -0.11
C -2.16 -1.57 -2.48
H -1.22 -1.15 -2.80
H 1.86 0.89 -1.36
H -5.56 -3.02 -1.39
O -2.08 4.12 -1.02
H -2.47 -0.16 0.65
C -4.11 -2.89 -2.97
H -0.66 1.04 1.47
H 5.15 -0.55 1.75
O 0.82 -1.05 2.29
C 2.49 0.05 1.28
C -1.90 -0.47 -0.22
H 3.57 1.85 0.96
C 3.05 -0.95 2.16

Structure: OCC[C@@H]1CCc2c(/C=N\O)coc2[C@@H]1/C=C/c1ccccc1